## Enthalpies of isomers of C6H15NOS, calculated (isolated molecules, 298.15 K, from a machine-learned potential, ±1.7 kJ/mol)

isomer: relative enthalpy (kJ/mol)
CS[C@@H](CN)CCCO: 0.0
CSC[C@@H](O)CN(C)C: 27.9
CN(C)CCC[S@@](C)=O: 86.2